## Conformers (computed, isolated molecules, atoms numbered as in the SMILES, hydrogens last, machine-learned potential, ±0.1 kcal/mol)

### C(=C/N1CC[C@H]2[C@@H](CC[C@@H]3CCCC[C@H]32)C1)/c1ccccc1

conformer: shape | energy above the lowest (kcal/mol)
- 1: C1-C2-N3-C4 174°; C2-C1-C17-C18 160° | 0.00
- 2: C1-C2-N3-C4 -50°; C2-C1-C17-C18 -27° | 0.14
- 3: C1-C2-N3-C4 -3°; C2-C1-C17-C18 -53° | 2.00

### C(=C/N1CC[C@H]2[C@@H](CC[C@@H]3CCCC[C@@H]32)C1)/c1ccccc1

- 1: C1-C2-N3-C4 55°; C2-C1-C17-C18 -159° | 0.00
- 2: C1-C2-N3-C4 -49°; C2-C1-C17-C18 157° | 1.02
- 3: C1-C2-N3-C4 -146°; C2-C1-C17-C18 54° | 1.46
- 4: C1-C2-N3-C4 -7°; C2-C1-C17-C18 134° | 1.58

### Cc1ccc(C=O)nc1C(=O)Nc1ccc([N+](=O)[O-])cc1

- 1: C4-C5-C6-O7 0°; N8-C9-C10-O11 -179°; C9-C10-N12-C13 -180°; C10-N12-C13-C14 179°; C15-C16-N17-O18 0°; hydrogen bond N12-H···N8 2.05 Å | 0.00
- 2: C4-C5-C6-O7 -180°; N8-C9-C10-O11 -180°; C9-C10-N12-C13 180°; C10-N12-C13-C14 0°; C15-C16-N17-O18 0°; hydrogen bond N12-H···N8 2.03 Å | 2.40

### C[P@](CCl)c1nc(C(N)=O)c2cc(C[C@H](O)Cl)ncc2n1

- 1: C1-P2-C3-Cl4 -48°; C1-P2-C5-N6 -27°; N6-C7-C8-N9 5°; C7-C8-N9-H27 -179°; C12-C13-C14-C15 130°; hydrogen bond O16-H···N18 1.93 Å | 0.00
- 2: C1-P2-C3-Cl4 70°; C1-P2-C5-N6 -59°; N6-C7-C8-N9 -1°; C7-C8-N9-H27 -180°; C12-C13-C14-C15 131°; hydrogen bond O16-H···N18 1.93 Å | 1.15
- 3: C1-P2-C3-Cl4 75°; C1-P2-C5-N6 164°; N6-C7-C8-N9 8°; C7-C8-N9-H27 -1°; C12-C13-C14-C15 131°; hydrogen bond O16-H···N18 1.93 Å | 1.34
- 4: C1-P2-C3-Cl4 176°; C1-P2-C5-N6 -74°; N6-C7-C8-N9 -3°; C7-C8-N9-H27 -180°; C12-C13-C14-C15 130°; hydrogen bond O16-H···N18 1.93 Å | 2.22
- 5: C1-P2-C3-Cl4 -51°; C1-P2-C5-N6 159°; N6-C7-C8-N9 7°; C7-C8-N9-H27 -178°; C12-C13-C14-C15 117° | 2.61